**Computed reaction thermochemistry (gas phase, 298.15 K, ±0.6 kcal/mol)**

reaction: type | heat of reaction (kcal/mol)
- NC(Cl)COC(=O)CC(F)(F)F + Cl (hydrogen chloride) = NCCOC(=O)CC(F)(F)F + ClCl (chlorine): reverse of the chlorination of a saturated carbon | 33.7
- NCCO (ethanolamine) + O=C(O)CC(F)(F)F = NCCOC(=O)CC(F)(F)F + O (water): reverse of the hydrolysis of the C(=O)-O bond | -3.2
- CCC(F)(F)F + NCCOC=O = NCCOC(=O)CC(F)(F)F + C (methane): reverse of the exchange of groups with methane | -4.2
- CCN (ethylamine) + COC(=O)CC(F)(F)F = NCCOC(=O)CC(F)(F)F + C (methane): reverse of the exchange of groups with methane | -5.8
- CCOC1SCCCC1Cl + Cl (hydrogen chloride) = CCOC1CCCCS1 + ClCl (chlorine): reverse of the chlorination of a saturated carbon | 29.7
- CCOC1CCCCS1=O + O (water) = CCOC1CCCCS1 + OO (hydrogen peroxide): reverse of the oxidation of the sulfur atom with hydrogen peroxide | 49.4
- CCOC1CCC(Cl)CS1 + Cl (hydrogen chloride) = CCOC1CCCCS1 + ClCl (chlorine): reverse of the chlorination of a saturated carbon | 32.2
- CC (ethane) + COC1CCCCS1 = CCOC1CCCCS1 + C (methane): reverse of the exchange of groups with methane | -8.1
- N#CC1(N)C(Cl)C1[N+](=O)[O-] + Cl (hydrogen chloride) = N#CC1(N)CC1[N+](=O)[O-] + ClCl (chlorine): reverse of the chlorination of a saturated carbon | 22.8
- NC(=O)C1(N)CC1[N+](=O)[O-] = N#CC1(N)CC1[N+](=O)[O-] + O (water): reverse of the addition of water to the C≡N bond | 26.5
- C#N (hydrogen cyanide) + CC1(N)CC1[N+](=O)[O-] = N#CC1(N)CC1[N+](=O)[O-] + C (methane): reverse of the exchange of groups with methane | -2.0
- N#CC1(N)CC1(Cl)[N+](=O)[O-] + Cl (hydrogen chloride) = N#CC1(N)CC1[N+](=O)[O-] + ClCl (chlorine): reverse of the chlorination of a saturated carbon | 21.5